# Computed tautomeric equilibria (gas phase, 298.15 K, ±0.02 eV)

tautomer A	tautomer B	ΔH (A to B) (eV)	ΔG (A to B) (eV)	B at equilibrium (%)
C=C(O)Oc1cccc(CO)n1	CC(=O)Oc1cccc(CO)n1	-0.966	-1.009	>99
C=Cc1cccc(C(O)=NCO)c1	C=Cc1cccc(C(=O)NCO)c1	-0.565	-0.571	>99
N#Cc1ccc(CC(=O)CC2CC2)cc1	N#Cc1ccc(CC(O)=CC2CC2)cc1	0.353	0.373	<1
N#Cc1ccc(C=C(O)CC2CC2)cc1	N#Cc1ccc(CC(O)=CC2CC2)cc1	0.089	0.084	4
CC(O)=C1CC(=O)N(C(C)(C)C)C1	CC(=O)C1CC(=O)N(C(C)(C)C)C1	-0.408	-0.408	>99
CC(O)=C1C=C(O)N(C(C)(C)C)C1	CC(=O)C1CC(=O)N(C(C)(C)C)C1	-1.497	-1.497	>99
C=C(O)C1C=C(O)N(C(C)(C)C)C1	CC(=O)C1CC(=O)N(C(C)(C)C)C1	-1.643	-1.691	>99
CC(=O)C1C=C(O)N(C(C)(C)C)C1	CC(=O)C1CC(=O)N(C(C)(C)C)C1	-1.199	-1.207	>99
OC(=Cc1ccc(Cl)c(C(F)F)c1Br)c1nnsn1	O=C(Cc1ccc(Cl)c(C(F)F)c1Br)c1nnsn1	-0.051	-0.057	90
OB(O)C1CCC(OC(F)(F)F)=C1O	O=C1C(OC(F)(F)F)CCC1B(O)O	-0.516	-0.490	>99
OB(O)C1=C(O)C(OC(F)(F)F)CC1	O=C1C(OC(F)(F)F)CCC1B(O)O	-0.176	-0.161	>99